Bonds broken and formed, calculated (gas phase, 298.15 K, bond dissociation enthalpies in kcal/mol, machine-learned potential, ±0.5 kcal/mol)

C=Cc1coc(C(C)C)n1 + hydrogen ([H][H]) -> ethylene (C=C) + CC(C)c1ncco1: ΔH -1.0 kcal/mol
  broken: C-C in C=Cc1coc(C(C)C)n1 124.0, H-H in hydrogen ([H][H]) 104.1
  formed: C-H in ethylene (C=C) 110.5, C-H in CC(C)c1ncco1 118.6